## Calculated electron affinities of radicals (isolated molecules, 298.15 K, ±2 kJ/mol)

radical: anion | electron affinity (kJ/mol)
- [NH]C(=O)NC(=S)NCCl: [NH-]C(=O)NC(=S)NCCl | 379.1
- NC(=O)[N]C(=S)NCCl: NC(=O)[N-]C(=S)NCCl | 307.7
- NC(=O)NC(=S)[N]CCl: NC(=O)NC(=S)[N-]CCl | 371.3
- COC(=O)[CH]C(=O)CC1CC1: COC(=O)[CH-]C(=O)CC1CC1 | 275.0
- COC(=O)CC(=O)[CH]C1CC1: COC(=O)CC(=O)[CH-]C1CC1 | 180.4
- CN(C)C([NH])(C#N)Cc1ccc(C(F)(F)F)cc1: CN(C)C([NH-])(C#N)Cc1ccc(C(F)(F)F)cc1 | 220.3
- COCOC(=O)[C](O)C(C)C: COCOC(=O)[C-](O)C(C)C | 130.7
- COCOC(=O)C([O])C(C)C: COCOC(=O)C([O-])C(C)C | 238.7
- [S]c1cncc(Br)c1: [S-]c1cncc(Br)c1 | 281.4